Computed enthalpies of homolysis of NC(=O)c1cc(Cl)n[nH]1 (isolated molecules, 298.15 K, machine-learned potential, ±0.02 eV)

bond: radicals formed, enthalpy of homolysis (eV)
C-Cl: NC(=O)c1c[c]n[nH]1 + [Cl] (chlorine atom), 4.325
C-N: [NH2] (amino radical) + O=[C]c1cc(Cl)n[nH]1, 4.409
N-H: NC(=O)C1=CC(Cl)=N[N]1 + [H] (hydrogen atom), 4.522
C-C: N[C]=O + Clc1c[c][nH]n1, 4.739
N-H: [NH]C(=O)c1cc(Cl)n[nH]1 + [H] (hydrogen atom), 4.889
C-H: NC(=O)c1[c]c(Cl)n[nH]1 + [H] (hydrogen atom), 5.264